Isomers of C13H16, computed (isolated molecules, 298.15 K, ±1 kJ/mol)

isomer: enthalpy above the lowest of these (kJ/mol)
Cc1ccc(C/C=C\C2CC2)cc1: 4
Cc1ccc(C/C=C/C2CC2)cc1: 0